Calculated conformers (isolated molecules, atoms numbered as in the SMILES, hydrogens last, machine-learned potential, ±0.1 kcal/mol):

**CC(=O)c1c(/C=C/NO)csc1CN**

conformer: shape, ΔE (kcal/mol)
- 1: C1-C2-C4-C5 23°; C4-C5-C6-C7 130°; C6-C7-N8-O9 17°; C7-N8-O9-H21 -121°; S11-C12-C13-N14 100°; hydrogen bond N14-H···O3 2.25 Å, 0.00
- 2: C1-C2-C4-C5 -20°; C4-C5-C6-C7 -128°; C6-C7-N8-O9 20°; C7-N8-O9-H21 -123°; S11-C12-C13-N14 -101°; hydrogen bond N14-H···O3 2.25 Å, 0.51
- 3: C1-C2-C4-C5 -25°; C4-C5-C6-C7 144°; C6-C7-N8-O9 134°; C7-N8-O9-H21 127°; S11-C12-C13-N14 -102°; hydrogen bond N14-H···O3 2.28 Å, 0.63
- 4: C1-C2-C4-C5 49°; C4-C5-C6-C7 27°; C6-C7-N8-O9 19°; C7-N8-O9-H21 -121°; S11-C12-C13-N14 100°, 0.67
- 5: C1-C2-C4-C5 -25°; C4-C5-C6-C7 139°; C6-C7-N8-O9 -20°; C7-N8-O9-H21 123°; S11-C12-C13-N14 -99°; hydrogen bond N14-H···O3 2.28 Å, 0.94

**CC(=O)c1c(/C=N\O)cc(Cl)c2cccc(O)c12**

- 1: C1-C2-C4-C5 93°; C4-C5-C6-N7 -143°; C6-N7-O8-H23 178°; C15-C16-O17-H28 4°, 0.00
- 2: C1-C2-C4-C5 53°; C4-C5-C6-N7 59°; C6-N7-O8-H23 180°; C15-C16-O17-H28 149°; hydrogen bond O17-H···O3 1.69 Å, 1.35

**CC(=O)c1c(/C=N/O)cccc1CO**

- 1: C1-C2-C4-C5 -65°; C4-C5-C6-N7 -16°; C6-N7-O8-H19 176°; C11-C12-C13-O14 -100°; C12-C13-O14-H25 -65°; hydrogen bond O14-H···O3 2.00 Å, 0.00
- 2: C1-C2-C4-C5 52°; C4-C5-C6-N7 -158°; C6-N7-O8-H19 -179°; C11-C12-C13-O14 100°; C12-C13-O14-H25 67°; hydrogen bond O14-H···O3 2.01 Å, 1.27
- 3: C1-C2-C4-C5 -69°; C4-C5-C6-N7 -16°; C6-N7-O8-H19 177°; C11-C12-C13-O14 119°; C12-C13-O14-H25 153°, 2.66
- 4: C1-C2-C4-C5 67°; C4-C5-C6-N7 15°; C6-N7-O8-H19 -176°; C11-C12-C13-O14 -11°; C12-C13-O14-H25 172°, 3.17

**CC(=O)c1c(/C=N/O)cccc1[N+](=O)[O-]**

- 1: C1-C2-C4-C5 -93°; C4-C5-C6-N7 167°; C6-N7-O8-H20 180°; C11-C12-N13-O14 175°, 0.00
- 2: C1-C2-C4-C5 80°; C4-C5-C6-N7 8°; C6-N7-O8-H20 -177°; C11-C12-N13-O14 28°, 0.97

**CC(=O)c1c(C=O)c(F)c(CCO)n1C[C@@H](NN)C(F)F**

- 1: C1-C2-C4-C5 -21°; C4-C5-C6-O7 -8°; C8-C10-C11-C12 92°; C10-C11-C12-O13 -180°; C11-C12-O13-H30 69°, 0.00
- 2: C1-C2-C4-C5 44°; C4-C5-C6-O7 5°; C8-C10-C11-C12 93°; C10-C11-C12-O13 63°; C11-C12-O13-H30 -79°; hydrogen bond N18-H···O3 2.19 Å, 0.20
- 3: C1-C2-C4-C5 -38°; C4-C5-C6-O7 -6°; C8-C10-C11-C12 -100°; C10-C11-C12-O13 63°; C11-C12-O13-H30 -60°; hydrogen bond N18-H···O3 2.08 Å, 1.28
- 4: C1-C2-C4-C5 -17°; C4-C5-C6-O7 -9°; C8-C10-C11-C12 93°; C10-C11-C12-O13 -62°; C11-C12-O13-H30 178°, 2.33
- 5: C1-C2-C4-C5 -21°; C4-C5-C6-O7 -8°; C8-C10-C11-C12 -101°; C10-C11-C12-O13 62°; C11-C12-O13-H30 -62°, 2.35

**CC(=O)c1c(C=O)ccc(/C=N/O)c1[Si](C)(C)C**

- 1: C1-C2-C4-C5 67°; C4-C5-C6-O7 7°; C9-C10-C11-N12 -33°; C11-N12-O13-H26 179°; C10-C14-Si15-C16 86°, 0.00
- 2: C1-C2-C4-C5 102°; C4-C5-C6-O7 179°; C9-C10-C11-N12 25°; C11-N12-O13-H26 -179°; C10-C14-Si15-C16 161°, 0.98
- 3: C1-C2-C4-C5 63°; C4-C5-C6-O7 9°; C9-C10-C11-N12 132°; C11-N12-O13-H26 177°; C10-C14-Si15-C16 96°, 1.40
- 4: C1-C2-C4-C5 111°; C4-C5-C6-O7 175°; C9-C10-C11-N12 -141°; C11-N12-O13-H26 -176°; C10-C14-Si15-C16 34°, 2.03